Computed isomers of C6H10OS (gas phase, 298.15 K, machine-learned potential, ±0.008 eV)

isomer         enthalpy above the lowest of these (eV)
CO/C=C\C=C\SC  0.084
CO/C=C\C=C/SC  0.066
CO/C=C/C=C\SC  0.000
CO/C=C/C=C/SC  0.028